Calculated positions (Å), a molecule relaxed and distorted. Atoms in the order of the SMILES, hydrogens last

COC(=O)[C@H]1C=C(P(C)C)C1:

Relaxed:
Positions:
C1 0.53 -3.56 -2.23
O2 1.20 -2.44 -1.65
C3 0.67 -2.02 -0.49
O4 -0.28 -2.54 0.03
C5 1.40 -0.80 0.02
C6 0.87 0.51 -0.54
C7 0.47 0.97 0.66
P8 -0.23 2.52 1.26
C9 -0.89 3.17 -0.32
C10 -1.77 1.85 2.02
C11 0.95 -0.27 1.41
H12 1.07 -3.78 -3.14
H13 -0.50 -3.30 -2.46
H14 0.54 -4.40 -1.55
H15 2.47 -0.95 -0.10
H16 0.84 0.90 -1.54
H17 -1.49 2.42 -0.84
H18 -1.50 4.05 -0.12
H19 -0.06 3.47 -0.96
H20 -2.39 2.68 2.36
H21 -2.33 1.24 1.32
H22 -1.51 1.25 2.89
H23 1.76 -0.11 2.11
H24 0.16 -0.86 1.87

1.00 eV higher:
Positions:
C1 0.51 -3.61 -2.23
O2 1.18 -2.41 -1.63
C3 0.69 -1.98 -0.53
O4 -0.31 -2.56 -0.04
C5 1.41 -0.79 -0.03
C6 0.99 0.55 -0.56
C7 0.44 0.97 0.64
P8 -0.21 2.48 1.27
C9 -0.90 3.12 -0.33
C10 -1.71 1.89 2.00
C11 0.93 -0.28 1.39
H12 1.07 -3.79 -3.18
H13 -0.56 -3.32 -2.52
H14 0.54 -4.41 -1.54
H15 2.45 -0.99 -0.06
H16 0.85 0.94 -1.65
H17 -1.47 2.42 -0.92
H18 -1.51 4.01 -0.09
H19 -0.08 3.54 -0.97
H20 -2.41 2.65 2.36
H21 -2.34 1.20 1.32
H22 -1.51 1.22 2.92
H23 1.78 -0.04 2.11
H24 0.19 -0.87 1.85